Distorted molecules: calculated positions (Å) and forces (eV/Å, ±0.009); atoms in the order of the SMILES, hydrogens last

**C[C@H]1CC[C@@H](CCl)C1**

Energy above the relaxed shape: 7.312 eV

21
positions, forces
C -0.974 2.369 -0.788 8.575 -1.412 1.015
C -0.564 1.191 0.186 -18.364 2.802 -7.462
C -1.276 -0.350 -0.533 5.350 1.509 -1.460
C -0.664 -1.377 0.471 0.294 -1.708 -8.240
C 0.550 -0.723 0.843 3.802 -2.637 7.083
C 1.961 -1.570 0.602 -6.253 2.485 -3.648
Cl 2.046 -1.796 -1.169 0.713 0.222 -0.561
C 0.511 0.732 0.549 18.314 -3.545 0.774
H -0.440 3.281 -0.332 -1.304 -0.846 -1.279
H -0.403 1.993 -1.714 0.085 1.237 0.908
H -1.847 2.448 -1.248 -4.546 0.431 -0.398
H -1.377 1.205 0.846 -0.614 0.310 2.354
H -2.267 -0.553 -0.700 -2.583 0.402 -0.408
H -0.659 -0.293 -1.550 -1.407 -0.542 1.877
H -1.421 -1.504 1.096 -2.493 -0.886 3.544
H -0.503 -2.414 -0.179 -0.292 2.411 1.863
H 0.486 -0.876 2.006 0.567 0.627 -1.286
H 2.720 -1.081 0.981 3.938 2.626 1.458
H 1.954 -2.529 0.871 -0.607 -3.470 1.922
H 1.167 1.465 1.064 -0.368 -0.839 1.177
H 1.483 0.636 -0.339 -2.809 0.821 0.768

**CC(=O)NC1=CCCC1**

Energy above the relaxed shape: 1.261 eV

20
positions, forces
C -0.630 0.254 3.446 0.011 -1.275 -0.393
C -0.462 -0.585 2.101 0.524 19.614 2.356
O -0.491 -1.647 1.996 -0.416 -16.357 -1.856
N -0.231 0.407 1.062 -0.056 -1.931 -0.291
C 0.020 0.036 -0.261 -0.037 0.452 0.204
C 0.086 -1.185 -0.805 0.038 -0.012 -0.054
C 0.304 -1.087 -2.291 -0.035 -0.052 -0.029
C 0.746 0.374 -2.492 -0.027 0.001 0.010
C 0.181 1.132 -1.281 0.028 -0.090 -0.098
H 0.350 0.415 3.894 0.022 -0.063 -0.067
H -1.204 -0.394 4.100 -0.060 0.103 0.287
H -1.130 1.216 3.351 0.007 -0.155 -0.292
H -0.211 1.391 1.263 -0.061 -0.190 0.325
H -0.058 -2.105 -0.265 0.017 -0.036 -0.078
H -0.625 -1.301 -2.829 0.018 0.008 -0.020
H 1.049 -1.794 -2.656 0.010 0.002 -0.019
H 1.834 0.423 -2.463 0.015 0.000 -0.003
H 0.418 0.793 -3.440 0.002 -0.007 -0.015
H 0.843 1.930 -0.941 -0.005 -0.008 0.019
H -0.791 1.584 -1.500 0.004 -0.006 0.014

**Nc1ccc([C@H]2CC[C@H](CC(=O)O)C2=O)cc1**

Energy above the relaxed shape: 2.729 eV

32
positions, forces
N 4.474 0.971 3.132 -2.392 2.754 -2.007
C 3.200 0.707 2.322 6.625 -1.683 3.617
C 2.521 1.627 1.695 -1.394 0.824 -0.227
C 1.381 1.213 1.080 -3.463 2.607 -2.841
C 0.901 -0.091 0.917 2.009 1.220 2.368
C -0.363 -0.401 0.241 -0.401 -0.657 0.891
C -1.685 0.005 0.919 1.728 4.629 -0.085
C -2.688 0.046 -0.165 1.875 -4.875 -3.360
C -1.878 0.491 -1.441 -1.833 2.186 0.888
C -2.410 0.106 -2.824 2.162 0.307 -0.830
C -2.217 -1.351 -3.087 0.835 -2.520 2.611
O -1.670 -2.179 -2.325 -0.998 2.207 -1.586
O -2.773 -1.770 -4.209 -1.097 4.875 -0.526
C -0.469 0.135 -1.126 0.319 -0.247 -2.013
O 0.410 0.217 -1.954 0.299 0.110 0.282
C 1.721 -0.978 1.661 -3.725 -3.978 -3.529
C 2.852 -0.588 2.242 2.042 -4.272 2.157
H 5.160 0.245 3.114 0.082 -0.465 -0.412
H 4.873 1.871 2.739 -0.318 -1.698 0.864
H 2.773 2.615 1.858 0.252 2.036 -0.249
H 0.791 2.105 0.622 0.741 -1.754 0.554
H -0.444 -1.483 0.129 0.121 -0.223 -0.262
H -1.566 1.095 1.375 -0.078 -2.004 -0.822
H -1.908 -0.605 1.699 -0.742 -1.765 2.218
H -3.549 0.564 -0.066 -2.570 1.721 0.732
H -2.964 -1.087 -0.402 0.205 2.115 0.544
H -1.919 1.632 -1.386 0.259 -1.122 -0.196
H -3.457 0.358 -2.965 0.072 0.169 -0.130
H -1.741 0.585 -3.656 -1.384 -0.416 1.473
H -2.617 -2.644 -4.262 0.844 -4.864 -0.359
H 1.435 -2.141 1.482 0.897 2.692 0.922
H 3.481 -1.463 2.700 -0.973 2.090 -0.688

**O=C(O)CC/C(=N/O)c1cccs1**

Energy above the relaxed shape: 0.399 eV

22
positions, forces
O -0.797 -0.223 -3.007 -0.788 -2.802 1.247
C -1.132 -1.299 -2.478 -0.433 2.210 -1.256
O -2.323 -1.922 -2.800 2.546 -1.224 2.411
C -0.331 -2.060 -1.441 0.332 1.358 -0.809
C 0.604 -1.103 -0.677 -1.252 -1.280 0.744
C -0.134 -0.145 0.241 -0.847 -1.078 -0.038
N -1.415 -0.346 0.313 1.097 0.382 -0.399
O -2.035 0.592 1.127 -0.657 -0.187 0.122
C 0.636 0.800 1.006 1.539 -0.221 -0.583
C 0.370 1.718 1.976 -3.079 -0.119 0.179
C 1.461 2.422 2.428 0.346 1.503 1.496
C 2.618 2.063 1.834 0.614 -0.528 -0.370
S 2.374 0.814 0.705 -0.434 0.044 -0.089
H -2.742 -1.420 -3.442 -1.142 1.695 -1.987
H 0.257 -2.774 -2.013 0.100 -0.224 0.147
H -1.009 -2.553 -0.790 -0.456 -0.571 0.454
H 1.306 -1.721 -0.118 0.015 0.098 0.261
H 1.167 -0.560 -1.369 0.849 0.956 -1.120
H -2.956 0.335 1.004 0.113 0.234 0.211
H -0.665 1.892 2.332 1.027 -0.146 -0.294
H 1.365 3.185 3.208 0.231 -0.330 -0.414
H 3.613 2.402 2.020 0.278 0.230 0.083

**C=C[C@H]1C(=O)OC[C@@H]1[S@@](C)=O**

Energy above the relaxed shape: 5.989 eV

21
positions, forces
C 1.980 1.871 -0.246 -2.300 -4.185 -0.350
C 1.336 0.877 0.510 1.959 1.604 -9.948
C 0.776 -0.340 -0.154 -3.036 -0.180 6.909
C 1.370 -1.720 0.565 0.318 9.605 -5.313
O 2.492 -1.720 0.353 7.825 -2.112 1.188
O 0.555 -2.569 0.625 -7.603 -8.293 1.983
C -0.947 -2.203 0.325 7.267 5.345 -0.466
C -0.686 -0.611 0.436 -0.269 -1.073 -3.716
S -1.853 -0.001 -0.769 -3.674 -0.065 1.992
C -1.920 1.729 -0.293 3.142 -3.421 -9.076
O -1.280 -0.109 -2.079 1.546 -0.177 -2.502
H 1.966 1.720 -1.348 0.152 0.338 0.910
H 2.582 2.614 0.148 0.693 1.469 0.853
H 1.340 0.953 1.446 -0.063 0.337 7.685
H 0.734 -0.327 -1.188 0.297 -0.385 -1.939
H -1.456 -2.498 1.118 -2.718 -2.177 2.588
H -0.933 -2.379 -0.689 -1.300 -1.453 -1.891
H -1.014 -0.303 1.377 0.187 0.882 1.670
H -2.012 1.674 0.585 -1.324 0.117 12.464
H -1.012 2.013 -0.638 2.893 1.601 -0.528
H -2.628 2.158 -0.805 -3.990 2.229 -2.511

**O=C[C@H](O)[C@H](O)Br**

Energy above the relaxed shape: 2.314 eV

12
positions, forces
O -0.809 1.878 1.308 -0.067 -0.119 -0.036
C -0.409 1.507 0.233 0.359 0.205 -0.057
C -0.529 0.058 -0.178 -1.613 -0.289 1.336
O -1.059 -0.713 0.857 -1.702 -0.077 1.408
C 0.695 -0.669 -0.353 5.675 6.560 -8.446
O 0.706 -1.890 -0.789 -1.320 -2.885 1.865
Br 2.203 -0.062 0.699 0.051 -0.276 1.057
H 0.041 2.200 -0.492 -0.032 -0.060 -0.005
H -1.196 0.008 -1.049 0.304 -0.122 -0.068
H -1.124 -0.130 1.626 -0.189 -0.066 0.091
H 1.163 -0.097 -1.554 -1.152 -0.819 3.019
H 0.209 -2.224 -0.030 -0.313 -2.052 -0.166

**CC#C[C@H](O)[C@H](O)CCC#N**

Energy above the relaxed shape: 0.602 eV

22
positions, forces
C -1.605 -0.870 3.425 0.012 -0.018 0.021
C -1.467 -0.343 2.071 0.000 -0.006 0.017
C -1.340 0.084 0.950 0.002 0.012 -0.026
C -1.222 0.612 -0.410 0.003 0.003 -0.004
O -2.304 0.180 -1.234 0.021 -0.001 -0.003
C 0.038 0.141 -1.134 -0.003 0.025 -0.014
O 0.017 -1.259 -1.314 0.011 0.002 0.003
C 1.302 0.487 -0.379 0.026 -0.050 -0.006
C 2.555 0.057 -1.144 0.008 0.012 -0.035
C 2.698 0.785 -2.405 -1.110 -7.449 12.334
N 2.778 1.334 -3.313 1.093 7.453 -12.321
H -0.626 -1.014 3.878 -0.016 0.005 -0.008
H -2.116 -1.831 3.412 0.003 0.009 -0.007
H -2.174 -0.187 4.052 0.002 0.002 -0.005
H -1.201 1.706 -0.370 -0.002 -0.008 0.001
H -3.095 0.144 -0.693 -0.020 0.002 0.008
H 0.035 0.646 -2.109 -0.002 -0.015 0.019
H -0.844 -1.475 -1.683 -0.014 -0.003 -0.002
H 1.285 -0.031 0.580 -0.006 0.012 -0.005
H 1.331 1.560 -0.186 -0.001 0.008 -0.001
H 2.503 -1.008 -1.364 -0.001 0.015 0.017
H 3.447 0.236 -0.546 -0.003 -0.011 0.015

**C[Si](C)(C)CC(=O)C[C@H](O)CO**

Energy above the relaxed shape: 0.658 eV

30
positions, forces
C 0.280 1.562 1.492 -0.308 -0.260 0.571
Si -1.010 1.910 0.189 0.401 -0.417 -0.218
C -0.271 2.877 -1.198 2.123 -0.277 1.000
C -2.447 2.818 0.895 -0.885 -0.999 1.327
C -1.604 0.237 -0.521 -1.270 0.371 -0.659
C -0.507 -0.630 -1.010 0.573 0.041 2.886
O 0.106 -0.460 -2.021 0.374 0.491 -2.195
C 0.013 -1.637 -0.004 -1.351 -1.717 0.058
C 1.398 -2.174 -0.336 -0.116 0.090 0.193
O 1.418 -2.792 -1.599 1.116 -2.982 2.295
C 1.910 -3.219 0.613 -2.200 0.891 3.591
O 3.178 -3.640 0.384 1.324 -0.540 -1.511
H 1.148 1.075 1.064 0.114 -0.309 -0.107
H -0.100 0.952 2.340 0.191 0.224 -0.571
H 0.662 2.473 1.932 -0.026 0.400 0.094
H -0.947 3.101 -1.946 -1.618 0.485 -1.515
H 0.530 2.304 -1.689 -0.167 0.036 0.204
H 0.190 3.820 -0.876 -0.170 -0.186 0.101
H -2.125 3.774 1.289 0.060 0.205 0.161
H -2.905 2.216 1.756 0.547 0.874 -1.083
H -3.234 3.006 0.172 -0.085 -0.028 -0.128
H -2.234 0.489 -1.405 0.189 -0.048 0.635
H -2.235 -0.239 0.257 0.373 0.035 -0.485
H -0.080 -1.253 1.021 0.161 -0.001 -0.275
H -0.740 -2.489 -0.079 0.833 0.698 0.260
H 2.078 -1.331 -0.331 0.415 0.284 -0.021
H 1.168 -2.140 -2.160 -1.142 2.928 -3.057
H 1.934 -2.771 1.684 -0.242 -0.563 -1.595
H 1.172 -4.056 0.673 0.405 0.373 -0.262
H 3.193 -3.817 -0.570 0.380 -0.099 0.307